Isomers of C6H9BrO3, computed (gas phase, 298.15 K, from a machine-learned potential, ±0.2 kcal/mol)

isomer	ΔH relative to the lowest isomer listed (kcal/mol)
O=C(/C=C/CCO)OCBr	0.0
O=C(/C=C\CCO)OCBr	0.5